# Bond lengths and angles of C#CC[C@H]1CCC=C[C@@H]1c1ccc(C#N)cc1, calculated (gas phase, atoms numbered as in the SMILES, hydrogens last)

bond	length (Å)
C1#C2	1.206
C2-C3	1.463
C3-C4	1.534
C4-C5	1.524
C5-C6	1.523
C6-C7	1.500
C7=C8	1.334
C8-C9	1.508
C9-C10	1.510
C10:C11	1.397
C11:C12	1.386
C12:C13	1.397
C13-C14	1.434
C14#N15	1.158
C13:C16	1.395
C16:C17	1.388
C9-C4	1.538
C17:C10	1.395
C1-H18	1.062
C3-H19	1.091
C3-H20	1.091
C4-H21	1.096
C5-H22	1.092
C5-H23	1.093
C6-H24	1.095
C6-H25	1.091
C7-H26	1.083
C8-H27	1.084
C9-H28	1.096
C11-H29	1.082
C12-H30	1.080
C16-H31	1.080
C17-H32	1.082

angle	value (degrees)
C1-C2-C3	178.6
C2-C3-C4	113.1
C3-C4-C5	112.0
C3-C4-C9	112.0
C5-C4-C9	109.8
C4-C5-C6	111.0
C5-C6-C7	111.5
C6-C7-C8	123.3
C7-C8-C9	123.9
C8-C9-C10	111.6
C8-C9-C4	110.8
C10-C9-C4	111.0
C9-C10-C11	120.6
C9-C10-C17	120.6